Calculated positions (Å), displacements from the relaxed shape (Å), forces (eV/Å, ±0.009) and work on the way back, half of force times distance (eV), distorted molecules. Atoms in the order of the SMILES, hydrogens last

Clc1ccc(CC#Cc2ccco2)cc1

Positions:
Cl1 0.562 -5.274 -1.986
C2 1.011 -3.475 -1.430
C3 1.222 -2.740 -2.335
C4 1.517 -1.449 -1.615
C5 1.472 -1.192 -0.442
C6 1.909 0.222 0.354
C7 0.767 0.962 0.483
C8 -0.146 1.749 0.635
C9 -1.407 2.501 1.111
C10 -2.477 2.677 0.227
C11 -3.250 3.460 1.004
C12 -2.540 3.699 2.018
O13 -1.417 3.135 2.040
C14 1.215 -2.302 0.527
C15 0.805 -3.499 0.111
H16 1.295 -2.769 -3.404
H17 1.863 -0.730 -2.314
H18 2.657 0.610 -0.398
H19 2.429 -0.073 1.235
H20 -2.658 2.498 -0.747
H21 -4.107 4.294 0.681
H22 -2.820 4.253 2.950
H23 1.193 -2.100 1.711
H24 0.725 -4.287 0.480

Displacements:
Cl1 0.087 -0.058 0.105
C2 0.110 0.204 -0.014
C3 -0.012 -0.109 -0.072
C4 -0.064 -0.046 0.098
C5 -0.127 0.023 -0.108
C6 -0.056 0.095 0.099
C7 -0.026 -0.006 -0.008
C8 0.042 0.101 -0.051
C9 -0.073 0.053 0.216
C10 -0.100 -0.108 0.139
C11 -0.020 -0.164 0.139
C12 0.101 -0.034 -0.064
O13 0.068 0.110 -0.085
C14 -0.041 -0.021 0.032
C15 -0.101 0.017 0.149
H16 0.070 0.010 -0.072
H17 0.020 -0.147 0.054
H18 0.004 -0.037 0.015
H19 -0.060 -0.057 0.034
H20 -0.148 0.032 0.183
H21 0.047 0.211 0.119
H22 0.086 0.002 -0.035
H23 -0.068 0.048 0.143
H24 0.080 0.058 -0.124

Forces:
Cl1 0.348 0.952 0.279
C2 -4.749 -13.275 9.525
C3 2.772 9.865 -5.510
C4 0.756 -1.227 -12.498
C5 0.545 1.741 14.170
C6 2.281 -3.989 -4.631
C7 -2.506 2.816 0.862
C8 -2.026 0.667 1.700
C9 5.100 -12.698 -19.370
C10 1.874 -1.097 1.703
C11 -6.976 4.419 -4.581
C12 -3.507 6.886 9.625
O13 3.091 6.183 14.019
C14 -1.051 1.960 3.669
C15 3.450 12.928 -10.497
H16 -0.086 -0.433 0.066
H17 0.126 1.042 -0.515
H18 -0.666 0.228 0.993
H19 0.140 -0.048 0.746
H20 0.051 -1.364 -2.820
H21 1.909 -3.064 0.996
H22 0.526 -0.407 -1.190
H23 0.269 -0.150 -2.817
H24 -1.670 -11.934 6.077

Work:
Cl1 -0.002
C2 1.682
C3 0.356
C4 0.608
C5 0.780
C6 0.483
C7 -0.021
C8 0.052
C9 2.615
C10 -0.084
C11 0.611
C12 0.602
O13 0.151
C14 -0.060
C15 0.846
H16 0.008
H17 0.089
H18 -0.002
H19 -0.010
H20 0.284
H21 0.219
H22 -0.043
H23 0.214
H24 0.790

Sum of the work: 10.168 eV. Energy above the relaxed shape: 9.684 eV

COc1ccc(CC[C@H](O)Br)cc1

Positions:
C1 -2.996 -2.589 -1.357
O2 -1.897 -2.221 -1.927
C3 -1.214 -1.244 -1.458
C4 -0.027 -0.688 -1.993
C5 0.705 0.217 -1.447
C6 0.303 0.869 -0.255
C7 1.242 2.059 0.454
C8 2.397 1.569 1.116
C9 2.150 0.616 2.220
O10 1.654 -0.645 1.993
Br11 0.842 1.565 3.622
C12 -1.004 0.593 0.266
C13 -1.721 -0.353 -0.230
H14 -2.924 -2.865 -0.279
H15 -3.885 -1.793 -1.515
H16 -3.467 -3.369 -1.979
H17 0.347 -1.316 -2.920
H18 1.739 0.401 -1.910
H19 0.539 2.765 1.016
H20 1.485 2.735 -0.545
H21 3.025 1.081 0.422
H22 2.941 2.484 1.582
H23 3.031 0.496 2.846
H24 0.761 -0.617 1.242
H25 -1.289 1.171 1.117
H26 -2.709 -0.695 0.132

Displacements:
C1 0.088 -0.005 0.084
O2 -0.053 -0.034 0.067
C3 -0.008 -0.094 -0.067
C4 -0.052 0.102 -0.045
C5 -0.050 -0.030 -0.047
C6 0.014 -0.089 0.031
C7 0.125 0.004 0.123
C8 0.052 0.011 0.017
C9 0.061 -0.002 -0.044
O10 0.041 -0.020 0.058
Br11 -0.034 0.042 0.040
C12 -0.062 0.000 0.018
C13 -0.027 0.102 0.062
H14 0.047 0.029 0.122
H15 -0.067 -0.014 -0.014
H16 -0.047 0.057 0.057
H17 -0.037 0.022 -0.113
H18 0.031 -0.111 -0.069
H19 0.044 0.118 0.015
H20 0.015 0.010 -0.091
H21 0.015 0.065 0.001
H22 0.046 0.066 0.101
H23 0.044 0.024 -0.009
H24 -0.125 -0.090 -0.066
H25 0.034 0.048 0.006
H26 -0.066 0.013 -0.024

Forces:
C1 -7.119 -0.326 1.131
O2 3.613 -0.534 -3.318
C3 0.964 6.818 4.770
C4 -3.448 -7.911 -4.906
C5 4.492 4.617 3.025
C6 0.903 1.811 0.616
C7 -5.050 1.793 -5.586
C8 1.834 1.843 2.259
C9 -0.791 -1.034 1.800
O10 -3.205 0.555 -3.261
Br11 0.623 -0.288 -0.579
C12 4.406 3.329 1.082
C13 -3.150 -7.200 -4.760
H14 -0.018 0.118 -0.765
H15 1.913 -0.991 0.894
H16 0.693 -0.341 0.669
H17 -0.541 1.551 1.697
H18 -1.684 0.068 0.856
H19 1.106 -1.338 -0.310
H20 -0.064 -1.571 2.516
H21 1.040 -0.556 -0.735
H22 -0.533 -1.634 -0.754
H23 -0.151 -0.041 0.045
H24 3.826 0.362 3.075
H25 -0.410 0.193 0.453
H26 0.747 0.706 0.088

Work:
C1 0.265
O2 0.198
C3 0.484
C4 0.203
C5 0.253
C6 0.065
C7 0.656
C8 -0.077
C9 0.063
O10 0.166
Br11 0.028
C12 0.127
C13 0.472
H14 0.045
H15 0.063
H16 0.007
H17 0.069
H18 0.059
H19 0.057
H20 0.123
H21 0.011
H22 0.104
H23 0.004
H24 0.357
H25 0.001
H26 0.021

Sum of the work: 3.824 eV. Energy above the relaxed shape: 4.029 eV

C=C/C=C(/CC=C)C(=O)B(O)O

Positions:
C1 3.805 0.167 1.587
C2 2.516 0.201 1.475
C3 1.732 -0.076 0.228
C4 0.516 -0.054 -0.135
C5 0.071 -0.423 -1.521
C6 -1.009 -1.496 -1.497
C7 -2.219 -1.394 -1.879
C8 -0.563 0.269 0.878
O9 -0.455 -0.049 2.036
B10 -1.820 1.226 0.562
O11 -1.955 1.812 -0.659
O12 -2.702 1.376 1.556
H13 4.258 0.311 2.516
H14 4.376 -0.041 0.746
H15 1.774 0.492 2.308
H16 2.483 -0.314 -0.671
H17 -0.493 0.485 -1.921
H18 0.840 -0.577 -2.084
H19 -0.656 -2.485 -1.088
H20 -2.906 -2.256 -1.820
H21 -2.536 -0.510 -2.238
H22 -2.791 2.395 -0.633
H23 -2.361 0.932 2.313

Displacements:
C1 0.014 0.016 -0.003
C2 0.056 0.000 0.026
C3 -0.092 0.025 0.048
C4 0.009 0.006 -0.018
C5 0.064 -0.052 -0.014
C6 -0.028 0.008 -0.011
C7 0.030 0.004 0.004
C8 -0.042 -0.046 -0.010
O9 -0.026 -0.029 -0.032
B10 -0.002 0.009 0.010
O11 0.033 -0.019 -0.014
O12 0.000 -0.001 -0.003
H13 -0.008 -0.071 -0.016
H14 -0.054 0.086 -0.016
H15 -0.058 0.031 0.019
H16 -0.021 0.035 -0.041
H17 -0.026 -0.022 0.025
H18 -0.023 0.061 0.044
H19 -0.038 -0.035 0.012
H20 0.017 -0.014 0.022
H21 0.101 -0.049 0.021
H22 -0.011 0.020 0.021
H23 0.012 0.030 -0.020

Forces:
C1 0.467 -0.082 0.199
C2 -5.881 0.753 0.531
C3 8.035 -0.479 -1.034
C4 -4.898 -0.382 0.003
C5 -6.613 2.871 2.997
C6 5.102 -2.135 1.721
C7 -2.690 -2.615 0.042
C8 0.313 0.951 -1.687
O9 0.116 -0.683 1.583
B10 0.315 -0.513 -0.868
O11 -2.221 1.508 0.471
O12 -0.713 0.888 -0.702
H13 0.771 0.361 1.115
H14 1.187 -0.476 -1.280
H15 1.767 -0.608 -0.860
H16 -1.401 0.385 1.817
H17 0.916 -0.874 0.233
H18 4.520 -1.402 -3.454
H19 -0.342 0.987 -0.381
H20 0.371 0.714 -0.064
H21 -1.442 2.793 -1.285
H22 1.968 -1.301 -0.229
H23 0.355 -0.660 1.133

Work:
C1 -0.002
C2 0.158
C3 0.400
C4 0.023
C5 0.307
C6 0.089
C7 0.045
C8 0.020
O9 0.017
B10 0.007
O11 0.054
O12 -0.001
H13 0.025
H14 0.042
H15 0.069
H16 0.016
H17 -0.001
H18 0.171
H19 0.013
H20 0.003
H21 0.155
H22 0.026
H23 0.019

Sum of the work: 1.656 eV. Energy above the relaxed shape: 1.620 eV